**Computed bonds broken and formed (gas phase, 298.15 K, bond dissociation enthalpies in kJ/mol, from a machine-learned potential, ±2 kJ/mol)**

NCCCCCOS(=O)(=O)O + C (methane) -> CCCCOS(=O)(=O)O + CCN (ethylamine): ΔH 34.5 kJ/mol
  broken: C-C in NCCCCCOS(=O)(=O)O 399.0, C-H in C (methane) 438.0
  formed: C-C in CCCCOS(=O)(=O)O 376.8, C-H in CCN (ethylamine) 425.7

FC(F)(F)c1cc(Cc2ccccc2)[nH]n1 + N (ammonia) -> Nc1cc(Cc2ccccc2)[nH]n1 + FC(F)F (fluoroform): ΔH 24.7 kJ/mol
  broken: C-C in FC(F)(F)c1cc(Cc2ccccc2)[nH]n1 477.1, N-H in N (ammonia) 448.6
  formed: C-N in Nc1cc(Cc2ccccc2)[nH]n1 454.9, C-H in FC(F)F (fluoroform) 446.1

CS(=O)(=O)C(Br)CO + [H][H] (hydrogen) -> Br (hydrogen bromide) + CS(=O)(=O)CCO: ΔH -68.6 kJ/mol
  broken: Br-C in CS(=O)(=O)C(Br)CO 283.9, H-H in [H][H] (hydrogen) 435.4
  formed: Br-H in Br (hydrogen bromide) 364.7, C-H in CS(=O)(=O)CCO 423.2

CSC(N)C(=O)NCC#N + C (methane) -> CCNC(=O)C(N)SC + C#N (hydrogen cyanide): ΔH 16.5 kJ/mol
  broken: C-C in CSC(N)C(=O)NCC#N 458.4, C-H in C (methane) 438.0
  formed: C-C in CCNC(=O)C(N)SC 351.6, C-H in C#N (hydrogen cyanide) 528.3

N#CCNS(=O)(=O)CC=O + [H][H] (hydrogen) -> CS(=O)(=O)NCC#N + C=O (formaldehyde): ΔH -16.0 kJ/mol
  broken: C-C in N#CCNS(=O)(=O)CC=O 351.9, H-H in [H][H] (hydrogen) 435.4
  formed: C-H in CS(=O)(=O)NCC#N 434.8, C-H in C=O (formaldehyde) 368.5